Reaction enthalpies from bond strengths (calculated, isolated molecules, 298.15 K, bond dissociation enthalpies in kcal/mol, from a machine-learned potential, ±0.6 kcal/mol)

NC(C(=O)OCCc1ccccc1)C(F)(F)F + F -> Fc1ccccc1 + CCOC(=O)C(N)C(F)(F)F: ΔH 10.9 kcal/mol
  broken: C-C in NC(C(=O)OCCc1ccccc1)C(F)(F)F 104.2, F-H in F 136.3
  formed: C-F in Fc1ccccc1 126.6, C-H in CCOC(=O)C(N)C(F)(F)F 103.0

NC(C(=O)OCO)c1ccccc1 + CCl -> COCOC(=O)C(N)c1ccccc1 + Cl: ΔH 4.9 kcal/mol
  broken: O-H in NC(C(=O)OCO)c1ccccc1 107.4, C-Cl in CCl 83.6
  formed: O-C in COCOC(=O)C(N)c1ccccc1 83.1, H-Cl in Cl 103.0

NC(C(=O)OCS)[N+](=O)[O-] + N -> NCS + NC(C(=O)O)[N+](=O)[O-]: ΔH -0.1 kcal/mol
  broken: C-O in NC(C(=O)OCS)[N+](=O)[O-] 86.6, N-H in N 107.2
  formed: C-N in NCS 81.1, O-H in NC(C(=O)O)[N+](=O)[O-] 112.8